## Enthalpies of homolysis (calculated, gas phase, 298.15 K, from a machine-learned potential, ±0.03 eV)

### CC(=O)Oc1cc(Cl)cc(Cc2ccccc2)c1

bond: radicals formed, enthalpy of homolysis (eV)
C-H: CC(=O)Oc1[c]c(Cl)cc(Cc2ccccc2)c1 + [H] (hydrogen atom), 5.014
C-H: CC(=O)Oc1cc(Cl)[c]c(Cc2ccccc2)c1 + [H] (hydrogen atom), 4.996
C-H: CC(=O)Oc1[c]c(Cc2ccccc2)cc(Cl)c1 + [H] (hydrogen atom), 4.936
C-H: CC(=O)Oc1cc(Cl)cc(Cc2cc[c]cc2)c1 + [H] (hydrogen atom), 4.897
C-H: CC(=O)Oc1cc(Cl)cc(Cc2[c]cccc2)c1 + [H] (hydrogen atom), 4.882
C-H: CC(=O)Oc1cc(Cl)cc(Cc2c[c]ccc2)c1 + [H] (hydrogen atom), 4.879
C-O: CC([O])=O + Clc1c[c]cc(Cc2ccccc2)c1, 4.331
C-H: [CH2]C(=O)Oc1cc(Cl)cc(Cc2ccccc2)c1 + [H] (hydrogen atom), 4.271
C-Cl: CC(=O)Oc1c[c]cc(Cc2ccccc2)c1 + [Cl] (chlorine atom), 4.195
C-C: [CH3] (methyl radical) + O=[C]Oc1cc(Cl)cc(Cc2ccccc2)c1, 4.055
C-C: CC(=O)Oc1c[c]cc(Cl)c1 + [CH2]c1ccccc1 (benzyl radical), 3.982
C-C: [CH2]c1cc(Cl)cc(OC(C)=O)c1 + [c]1ccccc1 (phenyl radical), 3.957
C-H: CC(=O)Oc1cc(Cl)cc([CH]c2ccccc2)c1 + [H] (hydrogen atom), 3.627
C-O: C[C]=O (acetyl radical) + [O]c1cc(Cl)cc(Cc2ccccc2)c1, 3.315

### c1cnc(CC2CCCCNC2)cn1

C-H: [c]1cnc(CC2CCCCNC2)cn1 + [H] (hydrogen atom), 4.668
C-H: [c]1cncc(CC2CCCCNC2)n1 + [H] (hydrogen atom), 4.629
C-H: [c]1nccnc1CC1CCCCNC1 + [H] (hydrogen atom), 4.619
C-C: [c]1cnccn1 + [CH2]C1CCCCNC1, 4.369
C-H: [CH]1CCNCC(Cc2cnccn2)C1 + [H] (hydrogen atom), 4.188
C-H: [CH]1CCC(Cc2cnccn2)CNC1 + [H] (hydrogen atom), 4.172
C-H: [CH]1CCCNCC1Cc1cnccn1 + [H] (hydrogen atom), 4.143
C-H: c1cnc(C[C]2CCCCNC2)cn1 + [H] (hydrogen atom), 4.140
N-H: c1cnc(CC2CCCC[N]C2)cn1 + [H] (hydrogen atom), 4.068
C-H: [CH]1NCCCCC1Cc1cnccn1 + [H] (hydrogen atom), 3.893
C-H: [CH]1CCCC(Cc2cnccn2)CN1 + [H] (hydrogen atom), 3.868
C-H: [CH](c1cnccn1)C1CCCCNC1 + [H] (hydrogen atom), 3.833
C-C: [CH2]c1cnccn1 + [CH]1CCCCNC1, 3.292

### C#CCP(C)n1ncnc1SCNC(C)=O

C-H: [C]#CCP(C)n1ncnc1SCNC(C)=O + [H] (hydrogen atom), 5.770
C-C: [C]#C + [CH2]P(C)n1ncnc1SCNC(C)=O, 5.319
C-H: C#CCP(C)n1n[c]nc1SCNC(C)=O + [H] (hydrogen atom), 5.098
N-H: C#CCP(C)n1ncnc1SC[N]C(C)=O + [H] (hydrogen atom), 4.846
C-H: C#CCP([CH2])n1ncnc1SCNC(C)=O + [H] (hydrogen atom), 4.354
C-N: C#CCP(C)n1ncnc1SC[NH] + C[C]=O (acetyl radical), 4.265
C-S: C#CCP(C)n1[c]ncn1 + CC(=O)NC[S], 4.264
C-H: C#CCP(C)n1ncnc1SCNC([CH2])=O + [H] (hydrogen atom), 4.261
C-N: C#CCP(C)n1ncnc1S[CH2] + CC([NH])=O, 4.040
C-H: C#CCP(C)n1ncnc1S[CH]NC(C)=O + [H] (hydrogen atom), 4.019
C-C: C#CCP(C)n1ncnc1SCN[C]=O + [CH3] (methyl radical), 3.877
C-H: C#C[CH]P(C)n1ncnc1SCNC(C)=O + [H] (hydrogen atom), 3.834
N-P: C#CC[P]C + CC(=O)NCSC1=NC=N[N]1, 3.444
C-P: C#CC[P]n1ncnc1SCNC(C)=O + [CH3] (methyl radical), 3.289
C-S: C#CCP(C)n1ncnc1[S] + [CH2]NC(C)=O, 2.944
C-P: C#C[CH2] + C[P]n1ncnc1SCNC(C)=O, 2.716

### O=[N+]([O-])CCC[N+](=O)[O-]

C-H: O=[N+]([O-])C[CH]C[N+](=O)[O-] + [H] (hydrogen atom), 4.301
C-H: O=[N+]([O-])[CH]CC[N+](=O)[O-] + [H] (hydrogen atom), 4.138
C-C: [CH2][N+](=O)[O-] + [CH2]C[N+](=O)[O-], 3.873
C-N: O=[N+][O-] + [CH2]CC[N+](=O)[O-], 2.579

### COC(=O)c1ccc2nc(C3CC3)[nH]c2c1

C-C: COC(=O)c1ccc2n[c][nH]c2c1 + [CH]1CC1, 5.220
C-H: COC(=O)c1c[c]c2nc(C3CC3)[nH]c2c1 + [H] (hydrogen atom), 4.973
C-H: COC(=O)c1[c]c2[nH]c(C3CC3)nc2cc1 + [H] (hydrogen atom), 4.965
C-H: COC(=O)c1[c]cc2nc(C3CC3)[nH]c2c1 + [H] (hydrogen atom), 4.939
C-C: CO[C]=O + [c]1ccc2nc(C3CC3)[nH]c2c1, 4.745
C-H: COC(=O)c1ccc2nc(C3[CH]C3)[nH]c2c1 + [H] (hydrogen atom), 4.729
C-H: COC(=O)c1ccc2nc([C]3CC3)[nH]c2c1 + [H] (hydrogen atom), 4.370
C-O: C[O] (methoxy radical) + O=[C]c1ccc2nc(C3CC3)[nH]c2c1, 4.340
C-H: [CH2]OC(=O)c1ccc2nc(C3CC3)[nH]c2c1 + [H] (hydrogen atom), 4.294
N-H: COC(=O)c1ccc2c(c1)[N]C(C1CC1)=N2 + [H] (hydrogen atom), 4.252
C-O: [CH3] (methyl radical) + [O]C(=O)c1ccc2nc(C3CC3)[nH]c2c1, 3.768

### CCNC(=O)OCS

N-H: CC[N]C(=O)OCS + [H] (hydrogen atom), 4.729
C-N: CC[NH] + O=[C]OCS, 4.472
C-H: [CH2]CNC(=O)OCS + [H] (hydrogen atom), 4.441
C-O: CCN[C]=O + [O]CS, 4.306
C-H: CCNC(=O)O[CH]S + [H] (hydrogen atom), 4.217
C-N: [CH2]C (ethyl radical) + [NH]C(=O)OCS, 4.208
C-H: C[CH]NC(=O)OCS + [H] (hydrogen atom), 4.112
S-H: CCNC(=O)OC[S] + [H] (hydrogen atom), 3.812
C-C: [CH3] (methyl radical) + [CH2]NC(=O)OCS, 3.660
C-O: CCNC([O])=O + [CH2]S, 3.627
C-S: [CH2]OC(=O)NCC + [SH] (sulfanyl radical), 3.245

### CC(=O)c1nccc(-c2ccccc2)n1

C-C: CC(=O)c1n[c]ccn1 + [c]1ccccc1 (phenyl radical), 4.969
C-H: CC(=O)c1nc[c]c(-c2ccccc2)n1 + [H] (hydrogen atom), 4.900
C-H: CC(=O)c1nccc(-c2cc[c]cc2)n1 + [H] (hydrogen atom), 4.898
C-H: CC(=O)c1nccc(-c2c[c]ccc2)n1 + [H] (hydrogen atom), 4.894
C-H: CC(=O)c1nccc(-c2[c]cccc2)n1 + [H] (hydrogen atom), 4.832
C-H: CC(=O)c1n[c]cc(-c2ccccc2)n1 + [H] (hydrogen atom), 4.648
C-H: [CH2]C(=O)c1nccc(-c2ccccc2)n1 + [H] (hydrogen atom), 4.137
C-C: C[C]=O (acetyl radical) + [c]1nccc(-c2ccccc2)n1, 3.950
C-C: [CH3] (methyl radical) + O=[C]c1nccc(-c2ccccc2)n1, 3.752

### CCC(C#N)NC(=O)c1ccccc1

C-H: CCC(C#N)NC(=O)c1cc[c]cc1 + [H] (hydrogen atom), 4.900
C-H: CCC(C#N)NC(=O)c1c[c]ccc1 + [H] (hydrogen atom), 4.899
C-C: CC[CH]NC(=O)c1ccccc1 + [C]#N, 4.826
C-H: CCC(C#N)NC(=O)c1[c]cccc1 + [H] (hydrogen atom), 4.811
N-H: CCC(C#N)[N]C(=O)c1ccccc1 + [H] (hydrogen atom), 4.664
C-C: CCC(C#N)N[C]=O + [c]1ccccc1 (phenyl radical), 4.446
C-H: [CH2]CC(C#N)NC(=O)c1ccccc1 + [H] (hydrogen atom), 4.432
C-H: C[CH]C(C#N)NC(=O)c1ccccc1 + [H] (hydrogen atom), 4.357
C-N: CCC([NH])C#N + O=[C]c1ccccc1, 4.198
C-C: [CH3] (methyl radical) + [CH2]C(C#N)NC(=O)c1ccccc1, 4.015
C-H: CC[C](C#N)NC(=O)c1ccccc1 + [H] (hydrogen atom), 3.752
C-N: CC[CH]C#N + [NH]C(=O)c1ccccc1, 3.663
C-C: [CH2]C (ethyl radical) + N#C[CH]NC(=O)c1ccccc1, 3.269